Calculated enthalpies of isomers (isolated molecules, 298.15 K, machine-learned potential, ±0.2 kcal/mol)

C4H3F5O

isomer: ΔH relative to the lowest isomer listed (kcal/mol)
FC(F)[C@@H]1O[C@@H]1C(F)(F)F: 1.9
FC(F)[C@@H]1O[C@H]1C(F)(F)F: 0.0

C3H5NO4

O=[N+]([O-])[C@@H](O)/C=C/O: 2.3
O=[N+]([O-])[C@@H](O)/C=C\O: 0.0

C8H9O4P

O=P(O)(O)O/C=C/c1ccccc1: 0.3
O=P(O)(O)O/C=C\c1ccccc1: 0.0